# Computed bond strengths (isolated molecules, 298.15 K, some bonds left out, from a machine-learned potential, ±1.9 kJ/mol)

## CSC1CC1C1CC1

| bond | radicals formed | bond dissociation enthalpy (kJ/mol) |
| --- | --- | --- |
| C-H | CSC1CC1C1[CH]C1 + hydrogen atom ([H]) | 453 |
| C-H | CSC1[CH]C1C1CC1 + hydrogen atom ([H]) | 453 |
| C-C | CSC1[CH]C1 + [CH]1CC1 | 449 |
| C-H | CSC1C[C]1C1CC1 + hydrogen atom ([H]) | 434 |
| C-H | CSC1CC1[C]1CC1 + hydrogen atom ([H]) | 434 |
| C-H | CS[C]1CC1C1CC1 + hydrogen atom ([H]) | 415 |
| C-H | [CH2]SC1CC1C1CC1 + hydrogen atom ([H]) | 393 |
| C-S | C[S] + [CH]1CC1C1CC1 | 344 |
| C-S | methyl radical ([CH3]) + [S]C1CC1C1CC1 | 292 |

## CSC1CC1C=O

| bond | radicals formed | bond dissociation enthalpy (kJ/mol) |
| --- | --- | --- |
| C-H | CSC1[CH]C1C=O + hydrogen atom ([H]) | 460 |
| C-H | CSC1C[C]1C=O + hydrogen atom ([H]) | 440 |
| C-H | CS[C]1CC1C=O + hydrogen atom ([H]) | 416 |
| C-C | CSC1[CH]C1 + formyl radical ([CH]=O) | 396 |
| C-H | [CH2]SC1CC1C=O + hydrogen atom ([H]) | 395 |
| C-H | CSC1CC1[C]=O + hydrogen atom ([H]) | 375 |
| C-S | C[S] + O=CC1[CH]C1 | 347 |
| C-S | methyl radical ([CH3]) + O=CC1CC1[S] | 299 |

## trimethylsilylcyclopropane (C[Si](C)(C)C1CC1)

| bond | radicals formed | bond dissociation enthalpy (kJ/mol) |
| --- | --- | --- |
| C-H | C[Si](C)(C)C1[CH]C1 + hydrogen atom ([H]) | 449 |
| C-H | C[Si](C)(C)[C]1CC1 + hydrogen atom ([H]) | 427 |
| C-Si | C[Si](C)C + [CH]1CC1 | 417 |
| C-Si | methyl radical ([CH3]) + C[Si](C)C1CC1 | 388 |

## C[Si](C)(C)C1CC1CCl

| bond | radicals formed | bond dissociation enthalpy (kJ/mol) |
| --- | --- | --- |
| C-H | C[Si](C)(C)C1[CH]C1CCl + hydrogen atom ([H]) | 450 |
| C-H | C[Si](C)(C)C1C[C]1CCl + hydrogen atom ([H]) | 438 |
| C-H | C[Si](C)(C)[C]1CC1CCl + hydrogen atom ([H]) | 426 |
| C-H | [CH2][Si](C)(C)C1CC1CCl + hydrogen atom ([H]) | 424 |
| C-Si | C[Si](C)C + ClCC1[CH]C1 | 422 |
| C-C | C[Si](C)(C)C1[CH]C1 + [CH2]Cl | 407 |
| C-H | C[Si](C)(C)C1CC1[CH]Cl + hydrogen atom ([H]) | 399 |
| C-Si | methyl radical ([CH3]) + C[Si](C)C1CC1CCl | 388 |
| C-Cl | [CH2]C1CC1[Si](C)(C)C + chlorine atom ([Cl]) | 345 |